Calculated conformers (isolated molecules, atoms numbered as in the SMILES, hydrogens last, machine-learned potential, ±0.1 kcal/mol):

CC[C@H]1CCCC[C@H]1C(C)=O

| conformer | shape | relative energy (kcal/mol) |
| --- | --- | --- |
| 1 | C1-C2-C3-C4 60°; C7-C8-C9-C10 -174°; C2 on C3 axial; C9 on C8 equatorial | 0.00 |
| 2 | C1-C2-C3-C4 65°; C7-C8-C9-C10 -89°; C2 on C3 equatorial; C9 on C8 axial | 0.38 |
| 3 | C1-C2-C3-C4 68°; C7-C8-C9-C10 -61°; C2 on C3 equatorial; C9 on C8 axial | 0.73 |
| 4 | C1-C2-C3-C4 59°; C7-C8-C9-C10 15°; C2 on C3 axial; C9 on C8 equatorial | 1.39 |
| 5 | C1-C2-C3-C4 -51°; C7-C8-C9-C10 -118°; C2 on C3 equatorial; C9 on C8 axial | 2.42 |

CC[C@H]1CCCC[C@@H]1C(C)=O

| conformer | shape | relative energy (kcal/mol) |
| --- | --- | --- |
| 1 | C1-C2-C3-C4 63°; C7-C8-C9-C10 95°; C2 on C3 equatorial; C9 on C8 equatorial | 0.00 |
| 2 | C1-C2-C3-C4 -67°; C7-C8-C9-C10 94°; C2 on C3 equatorial; C9 on C8 equatorial | 0.62 |
| 3 | C1-C2-C3-C4 -66°; C7-C8-C9-C10 -58°; C2 on C3 equatorial; C9 on C8 equatorial | 0.93 |
| 4 | C1-C2-C3-C4 172°; C7-C8-C9-C10 101°; C2 on C3 equatorial; C9 on C8 equatorial | 1.23 |
| 5 | C1-C2-C3-C4 160°; C7-C8-C9-C10 -59°; C2 on C3 equatorial; C9 on C8 equatorial | 1.79 |

CC(=O)C1CCN(S)CC1

| conformer | shape | relative energy (kcal/mol) |
| --- | --- | --- |
| 1 | C1-C2-C4-C5 -178°; C6-N7-S8-H19 64°; C2 on C4 equatorial; S8 on N7 equatorial | 0.00 |
| 2 | C1-C2-C4-C5 68°; C6-N7-S8-H19 68°; C2 on C4 equatorial; S8 on N7 axial | 1.75 |
| 3 | C1-C2-C4-C5 -80°; C6-N7-S8-H19 66°; C2 on C4 equatorial; S8 on N7 axial | 2.49 |
| 4 | C1-C2-C4-C5 -178°; C6-N7-S8-H19 -118°; C2 on C4 equatorial; S8 on N7 equatorial | 2.55 |

C=C(C)[C@H]1CC[C@H](c2ccc(N)cc2)C1

| conformer | shape | relative energy (kcal/mol) |
| --- | --- | --- |
| 1 | C1-C2-C4-C5 0°; C6-C7-C8-C9 -70°; C10-C11-N12-H29 -156° | 0.00 |
| 2 | C1-C2-C4-C5 115°; C6-C7-C8-C9 -59°; C10-C11-N12-H29 -28° | 0.01 |
| 3 | C1-C2-C4-C5 125°; C6-C7-C8-C9 -62°; C10-C11-N12-H29 28° | 0.09 |
| 4 | C1-C2-C4-C5 -12°; C6-C7-C8-C9 -58°; C10-C11-N12-H29 156° | 0.30 |
| 5 | C1-C2-C4-C5 -128°; C6-C7-C8-C9 -69°; C10-C11-N12-H29 -156° | 0.34 |